**Bond dissociation enthalpies, computed (isolated molecules, 298.15 K, ±2 kJ/mol)**

**COC(=O)c1cccc(OCC2CC2)c1**

bond: radicals formed, bond dissociation enthalpy (kJ/mol)
C-O: COC(=O)c1cccc([O])c1 + [CH2]C1CC1, 276.8
C-O: [CH3] (methyl radical) + [O]C(=O)c1cccc(OCC2CC2)c1, 365.8
C-H: COC(=O)c1cccc(O[CH]C2CC2)c1 + [H] (hydrogen atom), 397.7
C-C: [CH2]Oc1cccc(C(=O)OC)c1 + [CH]1CC1, 408.8
C-H: [CH2]OC(=O)c1cccc(OCC2CC2)c1 + [H] (hydrogen atom), 414.6
C-O: C[O] (methoxy radical) + O=[C]c1cccc(OCC2CC2)c1, 420.2
C-O: COC(=O)c1c[c]ccc1 + [O]CC1CC1, 427.6
C-H: COC(=O)c1cccc(OC[C]2CC2)c1 + [H] (hydrogen atom), 451.2
C-C: CO[C]=O + [c]1cccc(OCC2CC2)c1, 451.8
C-H: COC(=O)c1cccc(OCC2[CH]C2)c1 + [H] (hydrogen atom), 456.1
C-H: COC(=O)c1c[c]cc(OCC2CC2)c1 + [H] (hydrogen atom), 472.2
C-H: COC(=O)c1cc[c]c(OCC2CC2)c1 + [H] (hydrogen atom), 473.7
C-H: COC(=O)c1[c]c(OCC2CC2)ccc1 + [H] (hydrogen atom), 476.0
C-H: COC(=O)c1[c]ccc(OCC2CC2)c1 + [H] (hydrogen atom), 479.6

**COC(=O)c1cccc(OCCN)c1**

C-O: COC(=O)c1cccc([O])c1 + [CH2]CN, 290.0
C-C: [CH2]Oc1cccc(C(=O)OC)c1 + [CH2]N, 341.4
C-N: [CH2]COc1cccc(C(=O)OC)c1 + [NH2] (amino radical), 362.4
C-O: [CH3] (methyl radical) + NCCOc1cccc(C([O])=O)c1, 363.8
C-H: COC(=O)c1cccc(OC[CH]N)c1 + [H] (hydrogen atom), 385.2
C-H: COC(=O)c1cccc(O[CH]CN)c1 + [H] (hydrogen atom), 405.0
C-H: [CH2]OC(=O)c1cccc(OCCN)c1 + [H] (hydrogen atom), 412.3
C-O: C[O] (methoxy radical) + NCCOc1cccc([C]=O)c1, 418.0
N-H: COC(=O)c1cccc(OCC[NH])c1 + [H] (hydrogen atom), 421.6
C-O: COC(=O)c1c[c]ccc1 + NCC[O], 427.3
C-C: CO[C]=O + NCCOc1c[c]ccc1, 449.1
C-H: COC(=O)c1c[c]cc(OCCN)c1 + [H] (hydrogen atom), 471.5
C-H: COC(=O)c1cc[c]c(OCCN)c1 + [H] (hydrogen atom), 471.8
C-H: COC(=O)c1[c]c(OCCN)ccc1 + [H] (hydrogen atom), 474.3
C-H: COC(=O)c1[c]ccc(OCCN)c1 + [H] (hydrogen atom), 479.8